# Conformers (calculated, isolated molecules, atoms numbered as in the SMILES, hydrogens last, ±0.1 kcal/mol)

## COC(=O)n1cnc(NC(=O)[C@@]2(NC(C)=O)C[C@H](C#N)C[C@H]2Cl)n1

conformer,shape,ΔE (kcal/mol)
1,C1-O2-C3-O4 0°; O2-C3-N5-C6 1°; N7-C8-N9-C10 -177°; C8-N9-C10-O11 -2°; N9-C10-C12-N13 63°; hydrogen bond N9-H···O16 1.89 Å,0.00
2,C1-O2-C3-O4 0°; O2-C3-N5-C6 -179°; N7-C8-N9-C10 160°; C8-N9-C10-O11 -155°; N9-C10-C12-N13 42°; hydrogen bond N13-H···N24 2.06 Å,1.25
3,C1-O2-C3-O4 -1°; O2-C3-N5-C6 178°; N7-C8-N9-C10 161°; C8-N9-C10-O11 -158°; N9-C10-C12-N13 43°; hydrogen bond N13-H···N24 2.17 Å,1.35
4,C1-O2-C3-O4 0°; O2-C3-N5-C6 -179°; N7-C8-N9-C10 -46°; C8-N9-C10-O11 0°; N9-C10-C12-N13 -43°; hydrogen bond N9-H···O16 1.89 Å,2.16
5,C1-O2-C3-O4 0°; O2-C3-N5-C6 -180°; N7-C8-N9-C10 3°; C8-N9-C10-O11 0°; N9-C10-C12-N13 24°,2.25

## CS[C@@H](C)Oc1ccccc1OC(=O)C1CC1

conformer,shape,ΔE (kcal/mol)
1,C1-S2-C3-C4 -62°; S2-C3-O5-C6 69°; C3-O5-C6-C7 5°; C10-C11-O12-C13 -113°; C11-O12-C13-O14 7°,0.00
2,C1-S2-C3-C4 -62°; S2-C3-O5-C6 69°; C3-O5-C6-C7 5°; C10-C11-O12-C13 -114°; C11-O12-C13-O14 13°,0.76
3,C1-S2-C3-C4 169°; S2-C3-O5-C6 152°; C3-O5-C6-C7 10°; C10-C11-O12-C13 -112°; C11-O12-C13-O14 13°,1.42
4,C1-S2-C3-C4 -58°; S2-C3-O5-C6 73°; C3-O5-C6-C7 -108°; C10-C11-O12-C13 -106°; C11-O12-C13-O14 7°,1.89
5,C1-S2-C3-C4 176°; S2-C3-O5-C6 -84°; C3-O5-C6-C7 42°; C10-C11-O12-C13 -115°; C11-O12-C13-O14 7°,2.17

## O=C(CO)O/N=C/Cl

conformer,shape,ΔE (kcal/mol)
1,O1-C2-C3-O4 0°; C2-C3-O4-H11 -1°; O1-C2-O5-N6 -180°; C2-O5-N6-C7 178°; hydrogen bond O4-H···O1 2.06 Å,0.00
2,O1-C2-C3-O4 2°; C2-C3-O4-H11 -3°; O1-C2-O5-N6 2°; C2-O5-N6-C7 -178°; hydrogen bond O4-H···O1 2.10 Å,0.67
3,O1-C2-C3-O4 -122°; C2-C3-O4-H11 -72°; O1-C2-O5-N6 -175°; C2-O5-N6-C7 175°; hydrogen bond O4-H···N6 2.13 Å,2.71
4,O1-C2-C3-O4 166°; C2-C3-O4-H11 56°; O1-C2-O5-N6 6°; C2-O5-N6-C7 -160°,3.79

## O=C(O)CCC(=O)[N+](=O)[O-]

conformer,shape,ΔE (kcal/mol)
1,O1-C2-O3-H11 0°; O1-C2-C4-C5 6°; C2-C4-C5-C6 67°; C4-C5-C6-O7 12°; C5-C6-N8-O9 173°,0.00
2,O1-C2-O3-H11 0°; O1-C2-C4-C5 0°; C2-C4-C5-C6 -180°; C4-C5-C6-O7 0°; C5-C6-N8-O9 180°,1.10
3,O1-C2-O3-H11 1°; O1-C2-C4-C5 -161°; C2-C4-C5-C6 63°; C4-C5-C6-O7 4°; C5-C6-N8-O9 -3°,1.77
4,O1-C2-O3-H11 0°; O1-C2-C4-C5 -1°; C2-C4-C5-C6 -179°; C4-C5-C6-O7 102°; C5-C6-N8-O9 -179°,1.97
5,O1-C2-O3-H11 0°; O1-C2-C4-C5 125°; C2-C4-C5-C6 177°; C4-C5-C6-O7 -2°; C5-C6-N8-O9 177°,2.46

## CC(C)Cc1cccc(-c2ccc(Cl)cc2)c1

conformer,shape,ΔE (kcal/mol)
1,C1-C2-C4-C5 62°; C2-C4-C5-C6 76°; C8-C9-C10-C11 39°,0.00
2,C1-C2-C4-C5 62°; C2-C4-C5-C6 72°; C8-C9-C10-C11 141°,0.05
3,C1-C2-C4-C5 62°; C2-C4-C5-C6 -108°; C8-C9-C10-C11 -39°,0.08
4,C1-C2-C4-C5 174°; C2-C4-C5-C6 102°; C8-C9-C10-C11 -39°,0.08
5,C1-C2-C4-C5 -62°; C2-C4-C5-C6 92°; C8-C9-C10-C11 38°,0.57

## C[C@@H](Nc1ncsn1)c1ncnc(/C(C#N)=N/[C@H]2C[C@@H](O)C2)n1

conformer,shape,ΔE (kcal/mol)
1,C1-C2-N3-C4 180°; C2-N3-C4-N5 -156°; C1-C2-C9-N10 66°; N12-C13-C14-C15 -21°; C14-N17-C18-C19 123°,0.00
2,C1-C2-N3-C4 179°; C2-N3-C4-N5 -157°; C1-C2-C9-N10 66°; N12-C13-C14-C15 -21°; C14-N17-C18-C19 116°,0.07
3,C1-C2-N3-C4 180°; C2-N3-C4-N5 -162°; C1-C2-C9-N10 71°; N12-C13-C14-C15 164°; C14-N17-C18-C19 144°,0.22
4,C1-C2-N3-C4 -179°; C2-N3-C4-N5 -162°; C1-C2-C9-N10 68°; N12-C13-C14-C15 159°; C14-N17-C18-C19 127°,0.58
5,C1-C2-N3-C4 -71°; C2-N3-C4-N5 173°; C1-C2-C9-N10 -105°; N12-C13-C14-C15 176°; C14-N17-C18-C19 136°,1.12